Acidities, calculated (isolated molecules, 298.15 K, machine-learned potential, ±0.5 kcal/mol)

O=C(C[N+](=O)[O-])NCC(F)(F)F

ion formed: atom; deprotonation enthalpy (kcal/mol)
O=C([CH-][N+](=O)[O-])NCC(F)(F)F: C; 325.2
O=C(C[N+](=O)[O-])[N-]CC(F)(F)F: N; 334.1

CC(=O)Oc1cc(C(=O)O)no1

CC(=O)Oc1cc(C(=O)[O-])no1: O; 332.9
[CH2-]C(=O)Oc1cc(C(=O)O)no1: C; 342.8